A distorted molecule: computed positions (Å) and forces (eV/Å, ±0.009); atoms in the order of the SMILES, hydrogens last

# C=C[C@H](Cl)N/C=C\P(C)C

Energy above the relaxed shape: 5.54 eV

23
positions, forces
C -2.18 -0.36 -2.97 1.14 -0.71 -1.43
C -1.01 -0.94 -3.34 -0.12 7.50 9.40
C 0.32 -0.63 -2.55 -3.08 -1.10 1.48
Cl 1.21 -2.16 -2.33 0.34 -0.99 0.04
N 0.11 -0.01 -1.26 -5.55 -2.87 -6.22
C 0.98 0.54 -0.57 8.44 2.60 0.21
C 1.15 0.52 0.74 -8.87 -4.88 -2.46
P -0.31 0.01 1.74 2.18 1.77 2.29
C 0.85 -0.83 3.13 -7.08 0.62 0.35
C -0.60 1.68 2.71 5.98 -1.32 0.81
H -2.95 -0.75 -3.81 0.72 1.82 2.89
H -2.05 0.42 -2.06 -1.49 -1.78 -2.49
H -0.87 -1.53 -4.02 1.06 -6.30 -7.44
H 0.97 -0.10 -3.11 1.78 1.98 -1.67
H -0.67 -0.39 -0.82 -1.52 -0.89 1.18
H 1.88 0.85 -1.30 -1.64 -0.16 1.94
H 1.84 1.04 1.03 7.81 5.71 4.07
H 1.58 -0.18 3.26 3.45 2.83 0.89
H 0.13 -0.95 4.01 1.56 -0.45 -1.22
H 1.05 -1.59 2.49 1.13 -3.28 -0.86
H -1.01 2.38 2.13 -1.80 2.59 -2.32
H -1.15 1.49 3.54 -2.00 -0.67 2.33
H 0.43 2.27 3.23 -2.44 -2.03 -1.75

Bond to hydrogen, length, relaxed length, force on H away from its neighbour:
C1–H11 1.20 1.08 -3.07
C1–H12 1.21 1.08 -3.19
C2–H13 0.91 1.08 9.80
C3–H14 1.01 1.08 3.12
N5–H15 0.97 1.02 2.10
C6–H16 1.20 1.09 -2.45
C7–H17 0.91 1.09 10.47
C9–H18 0.99 1.09 4.54
C9–H19 1.14 1.10 -1.87
C9–H20 1.01 1.09 3.23
C10–H21 1.00 1.09 3.91
C10–H22 1.01 1.09 3.12
C10–H23 1.30 1.10 -3.57